Calculated positions (pm) and forces (nN, ±0.014), distorted molecules. Atoms in the order of the SMILES, hydrogens last

## COC(=O)[C@H](C=O)CC(C)C

Energy above the relaxed shape: 1390 zJ

atom x y z Fx Fy Fz
C1 -39.5 -332.5 52.8 -4.650 -2.285 4.282
O2 -37.7 -202.9 -31.4 -21.116 -18.018 -1.334
C3 64.9 -164.7 -11.6 30.670 23.905 7.747
O4 158.7 -150.2 94.2 -7.348 -4.745 -7.190
C5 79.1 -32.2 -103.2 3.019 -0.363 -0.706
C6 238.1 -21.7 -163.8 -9.145 2.263 -7.379
O7 245.3 22.5 -281.6 1.289 -1.940 5.898
C8 62.3 104.6 -19.9 10.069 -4.337 -3.445
C9 -56.7 117.2 49.0 -0.203 -0.339 9.706
C10 -74.1 242.6 131.8 5.709 2.392 4.470
C11 -158.1 95.2 -38.6 -15.781 12.060 -1.988
H12 50.4 -407.7 49.7 -2.247 3.706 -0.613
H13 -136.1 -390.6 31.5 2.371 1.782 -0.471
H14 -58.3 -284.5 156.3 1.393 -2.129 -2.366
H15 -3.8 -39.3 -181.9 2.851 0.304 0.745
H16 315.1 -61.4 -105.7 2.436 -0.678 1.688
H17 72.8 178.8 -96.3 0.508 1.249 -0.651
H18 155.5 94.5 41.4 -1.294 1.420 -0.101
H19 -58.6 39.3 127.8 -0.057 -0.184 -0.514
H20 -156.4 240.1 215.1 2.065 0.494 -3.478
H21 -51.3 337.0 75.3 -2.403 -0.981 0.288
H22 31.4 252.3 194.9 -3.931 -0.964 -1.503
H23 -190.2 13.5 -80.1 -1.049 -8.052 -3.405
H24 -273.8 122.7 31.1 4.671 -1.339 -2.906
H25 -183.6 182.7 -123.6 2.174 -3.220 3.223

## F[C@H](CC(F)(F)F)[C@@H]1CO1

Energy above the relaxed shape: 164 zJ

atom x y z Fx Fy Fz
F1 -133.9 -106.6 -59.0 0.400 -0.294 -0.132
C2 -35.4 -24.9 0.8 -4.887 -2.988 3.483
C3 14.7 63.6 -97.1 6.853 5.987 0.131
C4 -76.6 176.0 -129.8 1.979 1.822 -4.074
F5 -118.1 239.1 -21.7 0.069 0.758 -0.552
F6 -4.7 268.9 -218.4 -2.496 -2.612 3.589
F7 -180.6 136.6 -200.9 -0.578 0.387 0.101
C8 63.2 -114.8 63.1 1.319 -4.906 -5.596
C9 60.2 -169.8 196.9 -3.125 2.168 0.864
O10 146.4 -66.9 157.3 3.627 2.878 1.921
H11 -92.9 27.5 77.6 0.665 0.261 0.221
H12 108.0 121.5 -45.4 -3.106 -2.142 -1.784
H13 56.9 18.0 -185.0 -0.296 -0.399 -0.587
H14 114.5 -183.0 -16.3 -1.331 1.877 1.929
H15 -18.5 -131.5 261.2 -0.005 -0.633 0.209
H16 105.1 -260.4 221.9 0.912 -2.163 0.276

## O=C(/C=C/c1ccccc1)CC1CC1

Energy above the relaxed shape: 88 zJ

atom x y z Fx Fy Fz
O1 -118.7 -140.2 -141.8 -0.005 -0.018 -0.026
C2 -101.8 -101.3 -27.9 0.013 0.017 0.006
C3 -15.7 15.4 4.0 -0.032 -0.026 0.040
C4 47.3 82.1 -93.8 0.007 0.020 -0.019
C5 134.2 198.7 -79.5 0.008 0.006 -0.060
C6 187.7 256.4 -195.2 -0.015 0.016 0.066
C7 270.2 368.0 -187.8 -0.002 -0.028 -0.033
C8 300.7 423.7 -64.3 -0.020 -0.035 0.033
C9 248.3 367.0 51.8 -0.024 -0.010 -0.007
C10 165.9 255.7 44.4 0.046 0.057 -0.011
C11 -168.9 -167.6 90.4 0.037 0.030 0.001
C12 -244.8 -291.8 54.8 0.035 0.101 0.207
C13 -273.8 -393.0 161.8 2.239 1.205 5.365
C14 -173.0 -423.2 54.1 0.125 -0.037 0.187
H15 -6.7 43.7 108.1 0.004 0.005 -0.012
H16 31.4 45.9 -194.8 0.001 -0.003 -0.004
H17 163.7 213.0 -291.3 0.003 -0.010 -0.021
H18 310.4 411.2 -278.3 0.002 0.008 0.003
H19 364.7 510.4 -58.0 0.019 0.026 0.006
H20 271.7 410.0 148.2 0.004 -0.008 -0.007
H21 126.2 213.0 135.3 -0.015 -0.016 0.028
H22 -234.2 -92.6 136.6 -0.005 -0.020 0.000
H23 -92.2 -189.7 165.4 -0.022 -0.011 -0.019
H24 -320.2 -278.7 -21.5 -0.044 0.010 0.026
H25 -368.2 -445.0 158.6 0.016 0.011 0.305
H26 -229.0 -368.7 281.0 -2.345 -1.260 -6.041
H27 -199.4 -495.2 -21.8 -0.020 -0.032 0.022
H28 -68.5 -422.7 81.6 -0.011 0.008 -0.033

## C=CCc1ccc([S@](C)=O)s1

Energy above the relaxed shape: 653 zJ

atom x y z Fx Fy Fz
C1 166.7 136.1 -327.6 -9.879 9.682 3.527
C2 36.0 136.2 -265.7 24.722 -26.776 -7.407
C3 -6.0 -15.3 -238.3 -10.897 12.126 3.369
C4 -52.5 -2.6 -92.8 0.940 -2.983 -0.502
C5 -167.3 -49.5 -39.7 0.337 0.824 5.989
C6 -165.4 -47.6 109.0 -0.858 0.094 -0.359
C7 -42.7 -12.8 161.9 -1.708 1.071 -1.384
S8 -9.4 32.1 335.2 2.208 -3.273 -1.702
C9 116.4 -119.0 354.4 -2.493 3.307 -8.835
O10 -125.3 -11.0 412.5 -1.428 0.176 0.707
S11 58.0 33.9 30.9 2.836 0.668 0.756
H12 230.6 64.4 -351.8 3.192 -5.736 -0.772
H13 200.8 235.8 -359.0 0.109 -0.584 0.250
H14 -15.8 204.3 -258.9 -15.133 19.518 2.476
H15 50.9 -95.0 -256.1 3.996 -4.164 -1.817
H16 -113.8 -11.5 -283.5 3.166 -1.779 -0.052
H17 -254.5 -79.3 -87.7 -1.866 -0.848 -1.863
H18 -253.1 -60.7 175.9 1.135 -0.265 -1.161
H19 194.0 -90.7 275.6 -1.105 -1.026 1.985
H20 54.6 -203.1 317.3 0.936 0.575 1.464
H21 146.1 -103.9 449.0 1.795 -0.606 5.333